Computed acidities of CCC(CC(C)=O)(OC)OC (isolated molecules, 298.15 K, ±2 kJ/mol):

ion formed: atom, deprotonation enthalpy (kJ/mol)
CCC([CH-]C(C)=O)(OC)OC: C, 1503
[CH2-]C(=O)CC(CC)(OC)OC: C, 1520